Reaction enthalpies from bond strengths (computed, gas phase, 298.15 K, bond dissociation enthalpies in kJ/mol, ±2 kJ/mol)

CC(=O)OC(=O)C=O + bromine (BrBr) → CC(=O)OC(=O)C(=O)Br + hydrogen bromide (Br): ΔH -68 kJ/mol
  broken: C-H in CC(=O)OC(=O)C=O 374, Br-Br in bromine (BrBr) 192
  formed: C-Br in CC(=O)OC(=O)C(=O)Br 269, H-Br in hydrogen bromide (Br) 365

CS(=O)(=O)c1cnccc1F + chlorine (ClCl) → hydrogen chloride (Cl) + CS(=O)(=O)c1cnc(Cl)cc1F: ΔH -123 kJ/mol
  broken: H-C in CS(=O)(=O)c1cnccc1F 453, Cl-Cl in chlorine (ClCl) 242
  formed: H-Cl in hydrogen chloride (Cl) 431, C-Cl in CS(=O)(=O)c1cnc(Cl)cc1F 387

C=CCC=CC=[N+]=[N-] + chloromethane (CCl) → CC=[N+]=[N-] + C=CCC=CCl: ΔH 19 kJ/mol
  broken: C-C in C=CCC=CC=[N+]=[N-] 429, C-Cl in chloromethane (CCl) 350
  formed: C-C in CC=[N+]=[N-] 360, C-Cl in C=CCC=CCl 400

CC(=O)CC(N)C(=O)O + hydrogen ([H][H]) → NC(CC=O)C(=O)O + methane (C): ΔH -19 kJ/mol
  broken: C-C in CC(=O)CC(N)C(=O)O 362, H-H in hydrogen ([H][H]) 435
  formed: C-H in NC(CC=O)C(=O)O 378, C-H in methane (C) 438

CC(=O)C(O)C(=O)OCS + hydrogen sulfide (S) → SCS + CC(=O)C(O)C(=O)O: ΔH -22 kJ/mol
  broken: C-O in CC(=O)C(O)C(=O)OCS 353, S-H in hydrogen sulfide (S) 380
  formed: C-S in SCS 282, O-H in CC(=O)C(O)C(=O)O 473